Calculated isomers (gas phase, 298.15 K, ±0.012 eV)

C2H4BFO2:

| isomer | relative enthalpy (eV) |
| --- | --- |
| OB(O)/C=C\F | 0.000 |
| O=C(O)CBF | 0.698 |

C11H17N5OS:

| isomer | relative enthalpy (eV) |
| --- | --- |
| C(=N\c1nnsn1)/[C@]12CCCN[C@H]1CCCCO2 | 0.000 |
| C(=N\c1nnsn1)/[C@]12CCCN[C@@H]1CCCCO2 | 0.015 |
| C(=N/c1nnsn1)/[C@]12CCCN[C@@H]1CCCCO2 | 0.054 |
| C(=N/c1nnsn1)/[C@]12CCCN[C@H]1CCCCO2 | 0.250 |